**Deprotonation enthalpies of C#Cc1cc(C(C)(CCOC(F)(F)F)CNO)cnn1, computed (isolated molecules, 298.15 K, from a machine-learned potential, ±3 kJ/mol)**

ion formed: atom | deprotonation enthalpy (kJ/mol)
- C#Cc1cc(C(C)(CCOC(F)(F)F)CN[O-])cnn1: O | 1479.1
- [C-]#Cc1cc(C(C)(CCOC(F)(F)F)CNO)cnn1: C | 1505.2
- C#Cc1cc(C(C)(CCOC(F)(F)F)C[N-]O)cnn1: N | 1516.8